**Bonds broken and formed (calculated, gas phase, 298.15 K, bond dissociation enthalpies in kJ/mol, ±2 kJ/mol)**

COc1c[nH]c(=O)nc1N + CCl -> C + Nc1nc(=O)[nH]cc1OCCl: ΔH -22.4 kJ/mol
  broken: H-C in COc1c[nH]c(=O)nc1N 410.2, C-Cl in CCl 349.7
  formed: H-C in C 438.0, C-Cl in Nc1nc(=O)[nH]cc1OCCl 344.3

CS(=O)(=O)CSCS(C)(=O)=O + OO -> CS(=O)(=O)CSCO + CS(=O)(=O)O: ΔH -279.8 kJ/mol
  broken: C-S in CS(=O)(=O)CSCS(C)(=O)=O 276.0, O-O in OO 209.5
  formed: C-O in CS(=O)(=O)CSCO 387.0, S-O in CS(=O)(=O)O 378.3